## Computed bond lengths and angles (gas phase, atoms numbered as in the SMILES, hydrogens last)

### C#CCNCC(=O)O

| bond | length (Å) |
| --- | --- |
| C1#C2 | 1.206 |
| C2-C3 | 1.473 |
| C3-N4 | 1.455 |
| N4-C5 | 1.446 |
| C5-C6 | 1.502 |
| C6=O7 | 1.202 |
| C6-O8 | 1.345 |

| angle | value (degrees) |
| --- | --- |
| C1-C2-C3 | 177.4 |
| C2-C3-N4 | 114.6 |
| C3-N4-C5 | 113.2 |
| N4-C5-C6 | 109.8 |
| C5-C6-O7 | 125.0 |
| C5-C6-O8 | 111.7 |
| O7-C6-O8 | 123.2 |

### C=CCNCC(=O)O

| bond | length (Å) |
| --- | --- |
| C1=C2 | 1.332 |
| C2-C3 | 1.499 |
| C3-N4 | 1.471 |
| N4-C5 | 1.457 |
| C5-C6 | 1.525 |
| C6=O7 | 1.199 |
| C6-O8 | 1.338 |

| angle | value (degrees) |
| --- | --- |
| C1-C2-C3 | 123.9 |
| C2-C3-N4 | 114.0 |
| C3-N4-C5 | 113.4 |
| N4-C5-C6 | 110.8 |
| C5-C6-O7 | 123.1 |
| C5-C6-O8 | 113.8 |
| O7-C6-O8 | 123.0 |

### CC(=O)NNCC(=O)O

| bond | length (Å) |
| --- | --- |
| C1-C2 | 1.505 |
| C2=O3 | 1.221 |
| C2-N4 | 1.357 |
| N4-N5 | 1.399 |
| N5-C6 | 1.455 |
| C6-C7 | 1.506 |
| C7=O8 | 1.202 |
| C7-O9 | 1.346 |

| angle | value (degrees) |
| --- | --- |
| C1-C2-O3 | 123.1 |
| C1-C2-N4 | 115.4 |
| O3-C2-N4 | 121.4 |
| C2-N4-N5 | 121.0 |
| N4-N5-C6 | 111.0 |
| N5-C6-C7 | 110.5 |
| C6-C7-O8 | 126.1 |
| C6-C7-O9 | 110.8 |
| O8-C7-O9 | 123.1 |

### CCNCC(=O)O

| bond | length (Å) |
| --- | --- |
| C1-C2 | 1.514 |
| C2-N3 | 1.463 |
| N3-C4 | 1.455 |
| C4-C5 | 1.525 |
| C5=O6 | 1.199 |
| C5-O7 | 1.338 |

| angle | value (degrees) |
| --- | --- |
| C1-C2-N3 | 110.6 |
| C2-N3-C4 | 113.1 |
| N3-C4-C5 | 110.7 |
| C4-C5-O6 | 123.3 |
| C4-C5-O7 | 113.5 |
| O6-C5-O7 | 123.2 |

### Cc1ccc(NCC(=O)O)cc1

| bond | length (Å) |
| --- | --- |
| C1-C2 | 1.503 |
| C2:C3 | 1.399 |
| C3:C4 | 1.383 |
| C4:C5 | 1.401 |
| C5-N6 | 1.391 |
| N6-C7 | 1.434 |
| C7-C8 | 1.504 |
| C8=O9 | 1.202 |
| C8-O10 | 1.343 |
| C5:C11 | 1.394 |
| C11:C12 | 1.395 |
| C12:C2 | 1.388 |

| angle | value (degrees) |
| --- | --- |
| C1-C2-C3 | 120.8 |
| C1-C2-C12 | 121.7 |
| C3-C2-C12 | 117.4 |
| C2-C3-C4 | 121.5 |
| C3-C4-C5 | 120.6 |
| C4-C5-N6 | 119.4 |
| C4-C5-C11 | 118.4 |
| N6-C5-C11 | 122.2 |
| C5-N6-C7 | 119.5 |
| N6-C7-C8 | 109.5 |
| C7-C8-O9 | 125.2 |
| C7-C8-O10 | 111.3 |
| O9-C8-O10 | 123.4 |
| C5-C11-C12 | 120.2 |

### NNCC(=O)O

| bond | length (Å) |
| --- | --- |
| N1-N2 | 1.431 |
| N2-C3 | 1.440 |
| C3-C4 | 1.513 |
| C4=O5 | 1.204 |
| C4-O6 | 1.344 |

| angle | value (degrees) |
| --- | --- |
| N1-N2-C3 | 109.1 |
| N2-C3-C4 | 113.5 |
| C3-C4-O5 | 124.8 |
| C3-C4-O6 | 112.1 |
| O5-C4-O6 | 123.1 |